## Conformers, computed (isolated molecules, atoms numbered as in the SMILES, hydrogens last, ±0.1 kcal/mol)

### Nc1ccc([C@H]2COC(=O)[C@H]2[C@H]2CO2)cc1

conformer: shape | energy above the lowest (kcal/mol)
1: H17-N1-C2-C3 156°; C4-C5-C6-C7 -48°; C9-C11-C12-C13 -27° | 0.00
2: H17-N1-C2-C3 -157°; C4-C5-C6-C7 -37°; C9-C11-C12-C13 -162° | 2.50
3: H17-N1-C2-C3 -156°; C4-C5-C6-C7 -40°; C9-C11-C12-C13 -33° | 2.88
4: H17-N1-C2-C3 26°; C4-C5-C6-C7 -41°; C9-C11-C12-C13 89° | 3.15
5: H17-N1-C2-C3 -157°; C4-C5-C6-C7 138°; C9-C11-C12-C13 -157° | 4.10

### Nc1ccc([C@H]2COC(=O)[C@H]2[C@@H]2CO2)cc1

1: H17-N1-C2-C3 27°; C4-C5-C6-C7 152°; C9-C11-C12-C13 -96° | 0.00
2: H17-N1-C2-C3 -157°; C4-C5-C6-C7 20°; C9-C11-C12-C13 -74° | 2.39
3: H17-N1-C2-C3 -27°; C4-C5-C6-C7 -42°; C9-C11-C12-C13 5° | 2.96
4: H17-N1-C2-C3 -156°; C4-C5-C6-C7 161°; C9-C11-C12-C13 159° | 3.03

### Nc1ccc([C@H]2COC(=O)[C@@H]2[C@H]2CO2)cc1

1: H17-N1-C2-C3 26°; C4-C5-C6-C7 -64°; C9-C11-C12-C13 -157° | 0.00
2: H17-N1-C2-C3 -158°; C4-C5-C6-C7 54°; C9-C11-C12-C13 77° | 1.17
3: H17-N1-C2-C3 -157°; C4-C5-C6-C7 -59°; C9-C11-C12-C13 90° | 1.20
4: H17-N1-C2-C3 -158°; C4-C5-C6-C7 -62°; C9-C11-C12-C13 -4° | 2.94

### Nc1ccc([C@H]2COC(=O)[C@H]2CF)cc1

1: H16-N1-C2-C3 -27°; C4-C5-C6-C7 -33°; C9-C11-C12-F13 -174° | 0.00
2: H16-N1-C2-C3 -157°; C4-C5-C6-C7 136°; C9-C11-C12-F13 54° | 0.94
3: H16-N1-C2-C3 26°; C4-C5-C6-C7 139°; C9-C11-C12-F13 -83° | 2.72
4: H16-N1-C2-C3 -157°; C4-C5-C6-C7 141°; C9-C11-C12-F13 -168° | 3.74
5: H16-N1-C2-C3 -156°; C4-C5-C6-C7 5°; C9-C11-C12-F13 -64° | 4.92

### Nc1ccc([C@H]2COC(=O)[C@@H]2CF)cc1

1: H16-N1-C2-C3 -157°; C4-C5-C6-C7 -56°; C9-C11-C12-F13 -67° | 0.00
2: H16-N1-C2-C3 -157°; C4-C5-C6-C7 -61°; C9-C11-C12-F13 178° | 1.08
3: H16-N1-C2-C3 27°; C4-C5-C6-C7 -43°; C9-C11-C12-F13 -65° | 1.20
4: H16-N1-C2-C3 -26°; C4-C5-C6-C7 -111°; C9-C11-C12-F13 172° | 1.81
5: H16-N1-C2-C3 26°; C4-C5-C6-C7 116°; C9-C11-C12-F13 80° | 2.54

### Nc1ccc([C@H]2COC(=O)[C@H]2F)cc1

1: H15-N1-C2-C3 -26°; C4-C5-C6-C7 123° | 0.00
2: H15-N1-C2-C3 -26°; C4-C5-C6-C7 -30° | 0.60
3: H15-N1-C2-C3 -157°; C4-C5-C6-C7 52° | 1.49